Calculated positions (bohr) and forces (hartree/bohr, ±0.00018), one bond to hydrogen stretched or pressed. Atoms in the order of the SMILES, hydrogens last

molecule                      bond    relaxed length (bohr)  length (bohr)  force on H, away from its neighbour (hartree/bohr)  energy above the relaxed shape (hartree)
C#C[C@@H]1O[C@@H]1S(C)(=O)=O  C5–H12  2.050                  1.804          0.1282                                              0.0139

# C#C[C@@H]1O[C@@H]1S(C)(=O)=O

atom  x (bohr)  y (bohr)  z (bohr)  Fx (hartree/bohr)  Fy (hartree/bohr)  Fz (hartree/bohr)
C1    0.995     -4.963    -0.856    -0.0009            0.0009             -0.0001
C2    -0.619    -3.358    -0.851    0.0008             -0.0008            0.0000
C3    -2.649    -1.547    -0.836    0.0010             0.0012             -0.0003
O4    -2.364    0.705     -2.349    0.0000             -0.0008            -0.0016
C5    -2.454    0.971     0.307     0.1025             -0.0555            -0.0455
S6    0.308     2.166     1.863     0.0011             -0.0011            -0.0009
C7    2.726     1.902     -0.405    0.0005             -0.0004            0.0004
O8    0.839     0.544     3.960     0.0003             0.0001             0.0004
O9    -0.188    4.796     2.264     -0.0004            -0.0001            0.0000
H10   2.433     -6.362    -0.849    0.0003             -0.0003            0.0000
H11   -4.525    -2.356    -0.935    -0.0002            -0.0001            0.0000
H12   -3.921    1.764     0.994     -0.1048            0.0563             0.0478
H13   3.023     -0.071    -0.879    0.0000             0.0004             0.0001
H14   4.382     2.690     0.526     -0.0001            0.0000             0.0000
H15   2.217     3.010     -2.052    0.0000             0.0001             -0.0003